## Interaction energies, computed (gas phase, molecules kept rigid in the shapes that they have in contact, zero with the same shapes far apart, from a machine-learned potential, ±0.1 kcal/mol)

### CO[SiH2]C(C)C and C#N, O···H

distance (Å)	energy (kcal/mol)
1.58	-2.2
1.78	-5.3
1.98	-5.9
2.18	-5.5
2.38	-4.8
2.68	-3.7
2.98	-2.7
3.48	-1.7
3.98	-1.1
4.98	-0.5
5.98	-0.3
7.98	-0.1

### OCCC1C=C1 and CC(N)=O, H···O

distance (Å)	energy (kcal/mol)
1.43	-4.3
1.63	-10.1
1.83	-11.4
2.03	-10.7
2.23	-9.3
2.53	-7.1
2.83	-5.1
3.33	-3.0
3.83	-1.8
4.83	-0.7
5.83	-0.4
7.83	-0.1

### [C-]#N and CSSC, N···H

distance (Å)	energy (kcal/mol)
1.84	-10.7
2.04	-12.8
2.24	-13.3
2.44	-13.0
2.64	-12.2
2.94	-10.8
3.24	-9.4
3.74	-7.3
4.24	-5.7
5.24	-3.6
6.24	-2.5
8.24	-1.4

### C=C(C)/C=C/Cl and CC(N)=O, C···C

distance (Å)	energy (kcal/mol)
2.99	-2.5
3.19	-4.8
3.39	-5.4
3.59	-5.1
3.79	-4.5
4.09	-3.5
4.39	-2.6
4.89	-1.6
5.39	-1.0
6.39	-0.4
7.39	-0.2
9.39	-0.1

### C#C[C@@H](Br)CC and COC, Br···C

distance (Å)	energy (kcal/mol)
3.50	-2.8
3.70	-4.4
3.90	-4.7
4.10	-4.5
4.30	-4.0
4.60	-3.1
4.90	-2.3
5.40	-1.4
5.90	-0.9
6.90	-0.4
7.90	-0.2
9.90	-0.1

### O and OC=O, O···H

distance (Å)	energy (kcal/mol)
1.38	-3.5
1.58	-9.6
1.78	-10.9
1.98	-10.2
2.18	-8.8
2.48	-6.7
2.78	-4.9
3.28	-2.9
3.78	-1.7
4.78	-0.7
5.78	-0.3
7.78	-0.1